Computed torsional energies of C#C[C@@H]1CCC=C[C@@H]1C(N)=O (isolated molecules, the rest relaxed at each angle, atoms numbered as in the SMILES, hydrogens last, ±0.4 kJ/mol)

C7-C8-C9-N10 angle (degrees): torsional energy (kJ/mol)
- 0: 2.4
- 30: 10.9
- 60: 15.8
- 90: 21.7
- 120: 19.5
- 150: 12.0
- 180: 7.8
- 210: 4.6
- 240: 4.2
- 270: 5.4
- 300: 3.7
- 330: 0.0